Computed enthalpies of isomers of C8H14 (gas phase, 298.15 K, ±1.5 kJ/mol):

isomer                  enthalpy above the lowest of these (kJ/mol)
C=C[C@@H]1CCC[C@H]1C    0.0
C=C[C@@H]1CC[C@H](C)C1  2.7
C=C(/C=C/C)C(C)C        36.7
C=C(/C=C/CC)CC          39.3
C=CC(=C)C(C)(C)C        49.1
C=CCC[C@@H](C)C=C       66.0
CC#CC(C)(C)CC           84.9
C#CCC(C)(C)CC           97.6